## Electron affinities of radicals (calculated, gas phase, 298.15 K, ±2 kJ/mol)

radical             anion                electron affinity (kJ/mol)
C=CO[C](C#N)C=C     C=CO[C-](C#N)C=C     177
C=CO[C](C=C)C(=O)O  C=CO[C-](C=C)C(=O)O  184
C=COC(C=C)C([O])=O  C=COC(C=C)C(=O)[O-]  376